## Reaction enthalpies from bond strengths (calculated, isolated molecules, 298.15 K, bond dissociation enthalpies in kJ/mol, machine-learned potential, ±3 kJ/mol)

COc1c[nH]c2cc(C(C)=O)ccc12 + chlorine, ClCl → COc1c[nH]c2c(Cl)c(C(C)=O)ccc12 + hydrogen chloride, Cl; broken C-H in COc1c[nH]c2cc(C(C)=O)ccc12 473.6, Cl-Cl in chlorine, ClCl 242.0; formed C-Cl in COc1c[nH]c2c(Cl)c(C(C)=O)ccc12 392.1, H-Cl in hydrogen chloride, Cl 431.1; ΔH 715.6 - 823.2 = -107.6 kJ/mol